Computed conformers of CC#CN[C@@H](SC)C(=O)O (isolated molecules, atoms numbered as in the SMILES, hydrogens last, ±0.4 kJ/mol)

conformer: shape | relative energy (kJ/mol)
1: C3-N4-C5-S6 75°; N4-C5-S6-C7 58°; N4-C5-C8-O9 18°; C5-C8-O10-H19 11° | 0.0
2: C3-N4-C5-S6 83°; N4-C5-S6-C7 57°; N4-C5-C8-O9 -17°; C5-C8-O10-H19 178° | 1.4
3: C3-N4-C5-S6 167°; N4-C5-S6-C7 -69°; N4-C5-C8-O9 -31°; C5-C8-O10-H19 178° | 3.2
4: C3-N4-C5-S6 175°; N4-C5-S6-C7 63°; N4-C5-C8-O9 -36°; C5-C8-O10-H19 176° | 6.4
5: C3-N4-C5-S6 175°; N4-C5-S6-C7 -72°; N4-C5-C8-O9 133°; C5-C8-O10-H19 180° | 6.4